**Conformers of COc1ccc([C@H]2COC(=O)[C@@H]2C(C)=O)cc1 (computed, gas phase, atoms numbered as in the SMILES, hydrogens last, machine-learned potential, ±0.1 kcal/mol)**

conformer: shape, energy above the lowest (kcal/mol)
- 1: C1-O2-C3-C4 1°; C5-C6-C7-C8 128°; C10-C12-C13-C14 75°, 0.00
- 2: C1-O2-C3-C4 1°; C5-C6-C7-C8 -40°; C10-C12-C13-C14 76°, 0.25
- 3: C1-O2-C3-C4 -180°; C5-C6-C7-C8 130°; C10-C12-C13-C14 75°, 0.25
- 4: C1-O2-C3-C4 -180°; C5-C6-C7-C8 -43°; C10-C12-C13-C14 76°, 0.29